**Computed bond strengths of CC(C)CC(O)C[N+](=O)[O-] (gas phase, 298.15 K, machine-learned potential, ±0.02 eV)**

bond,radicals formed,bond dissociation enthalpy (eV)
C-N,[CH2]C(O)CC(C)C + O=[N+][O-],2.759
C-C,[CH2]C(C)C + O=[N+]([O-])C[CH]O,3.734
C-C,methyl radical ([CH3]) + C[CH]CC(O)C[N+](=O)[O-],3.823
C-C,CC(C)C[CH]O + [CH2][N+](=O)[O-],3.850
C-C,isopropyl radical (C[CH]C) + [CH2]C(O)C[N+](=O)[O-],3.860
C-H,CC(C)C[C](O)C[N+](=O)[O-] + hydrogen atom ([H]),4.046
C-O,CC(C)C[CH]C[N+](=O)[O-] + hydroxyl radical ([OH]),4.171
C-H,C[C](C)CC(O)C[N+](=O)[O-] + hydrogen atom ([H]),4.213
C-H,CC(C)CC(O)[CH][N+](=O)[O-] + hydrogen atom ([H]),4.279
C-H,CC(C)[CH]C(O)C[N+](=O)[O-] + hydrogen atom ([H]),4.357
C-H,[CH2]C(C)CC(O)C[N+](=O)[O-] + hydrogen atom ([H]),4.414
O-H,CC(C)CC([O])C[N+](=O)[O-] + hydrogen atom ([H]),4.703